Relaxed molecules, computed positions (Å). Atoms in the order of the SMILES, hydrogens last

atom,x (Å),y (Å),z (Å)
C1,1.831,1.174,-1.649
O2,0.440,1.414,-1.630
O3,-0.160,0.099,-1.844
C4,-1.290,0.087,-1.000
N5,-0.966,0.056,0.390
C6,-0.740,-1.130,1.041
C7,-0.193,-0.998,2.440
O8,-0.964,-2.206,0.524
H9,2.134,0.734,-2.599
H10,2.125,0.522,-0.828
H11,2.284,2.156,-1.536
H12,-1.806,-0.833,-1.258
H13,-1.904,0.960,-1.211
H14,-0.661,0.909,0.823
H15,0.894,-1.064,2.392
H16,-0.464,-0.054,2.907
H17,-0.559,-1.826,3.038

Bonds of each atom but hydrogen, with their lengths:
C1: O2 1.412, H9 1.090, H10 1.089, H11 1.087
O2: C1 1.412, O3 1.461
O3: O2 1.461, C4 1.410
C4: O3 1.410, N5 1.428, H12 1.086, H13 1.088
N5: C4 1.428, C6 1.372, H14 1.004
C6: N5 1.372, C7 1.508, O8 1.215
C7: C6 1.508, H15 1.090, H16 1.088, H17 1.085
O8: C6 1.215

Double bond: C6=O8

SMILES: COOCNC(C)=O


atom,x (Å),y (Å),z (Å)
Br1,0.375,-2.358,-1.587
C2,-0.053,-0.574,-0.874
C3,1.080,0.387,-1.170
C4,2.391,0.047,-0.458
C5,2.237,0.011,1.018
C6,2.326,-0.975,1.945
C7,2.023,-0.375,3.211
C8,1.768,0.930,2.954
O9,1.890,1.186,1.622
C10,-1.372,-0.128,-1.443
C11,-2.645,-0.927,-1.101
C12,-3.394,0.415,-0.946
C13,-2.026,1.110,-0.776
H14,-0.143,-0.747,0.199
H15,0.749,1.379,-0.847
H16,1.244,0.432,-2.247
H17,3.148,0.783,-0.731
H18,2.747,-0.929,-0.783
H19,2.575,-2.003,1.747
H20,2.002,-0.848,4.176
H21,1.503,1.766,3.572
H22,-1.284,0.017,-2.521
H23,-3.005,-1.638,-1.839
H24,-2.531,-1.436,-0.144
H25,-4.110,0.505,-0.133
H26,-3.874,0.711,-1.877
H27,-1.741,1.178,0.274
H28,-1.879,2.080,-1.248

Bonds of each atom but hydrogen, with their lengths:
Br1: C2 1.968
C2: Br1 1.968, C3 1.515, C10 1.504, H14 1.091
C3: C2 1.515, C4 1.530, H15 1.095, H16 1.090
C4: C3 1.530, C5 1.484, H17 1.091, H18 1.089
C5: C4 1.484, C6 1.356, O9 1.366
C6: C5 1.356, C7 1.433, H19 1.076
C7: C6 1.433, C8 1.354, H20 1.075
C8: C7 1.354, O9 1.362, H21 1.073
O9: C5 1.366, C8 1.362
C10: C2 1.504, C11 1.541, C13 1.551, H22 1.091
C11: C10 1.541, C12 1.545, H23 1.086, H24 1.090
C12: C11 1.545, C13 1.544, H25 1.087, H26 1.088
C13: C10 1.551, C12 1.544, H27 1.090, H28 1.089

Aromatic bonds: C5:C6, C5:O9, C6:C7, C7:C8, C8:O9

SMILES: Br[C@@H](CCc1ccco1)C1CCC1